Calculated dissociation curves of N=C=NCBr and Cl (hydrogen chloride), N···Cl (gas phase, molecules kept rigid in the shapes that they have in contact, zero with the same shapes far apart, from a machine-learned potential, ±0.004 eV)

| distance (Å) | energy (eV) |
| --- | --- |
| 2.88 | -0.086 |
| 3.08 | -0.197 |
| 3.28 | -0.222 |
| 3.48 | -0.208 |
| 3.68 | -0.181 |
| 3.98 | -0.138 |
| 4.28 | -0.102 |
| 4.78 | -0.062 |
| 5.28 | -0.040 |
| 6.28 | -0.019 |
| 7.28 | -0.010 |
| 9.28 | -0.004 |